Isomers, computed (gas phase, 298.15 K, ±1.1 kJ/mol):

C6H10N2O3

| isomer | enthalpy above the lowest of these (kJ/mol) |
| --- | --- |
| CC(=O)N[C@@H](O)/C=C/C(N)=O | 0 |
| CC(=O)N[C@@H](O)/C=C\C(N)=O | 3 |

C11H14N2O6S

| isomer | enthalpy above the lowest of these (kJ/mol) |
| --- | --- |
| O=C(O)[C@@H](Oc1ccccn1)[C@]1(N(O)CO)CCSO1 | 0 |
| O=C(O)[C@@H](Oc1ccccn1)[C@@]1(N(O)CO)CCSO1 | 10 |